Calculated conformers (gas phase, atoms numbered as in the SMILES, hydrogens last, machine-learned potential, ±0.004 eV):

CS(=O)(=O)[C@H]1CCO[C@H](/C=N\O)CC1:

conformer: shape, ΔE (eV)
- 1: C1-S2-C5-C6 -64°; O8-C9-C10-N11 161°; C10-N11-O12-H25 -178°, 0.000
- 2: C1-S2-C5-C6 171°; O8-C9-C10-N11 162°; C10-N11-O12-H25 -178°, 0.002
- 3: C1-S2-C5-C6 58°; O8-C9-C10-N11 159°; C10-N11-O12-H25 -178°, 0.012
- 4: C1-S2-C5-C6 -71°; O8-C9-C10-N11 156°; C10-N11-O12-H25 -177°, 0.034
- 5: C1-S2-C5-C6 57°; O8-C9-C10-N11 156°; C10-N11-O12-H25 -177°, 0.059

CS(=O)(=O)[C@H]1CCO[C@@H](/C=N\O)CC1:

- 1: C1-S2-C5-C6 -70°; O8-C9-C10-N11 -162°; C10-N11-O12-H25 177°, 0.000
- 2: C1-S2-C5-C6 170°; O8-C9-C10-N11 -162°; C10-N11-O12-H25 177°, 0.023
- 3: C1-S2-C5-C6 58°; O8-C9-C10-N11 -162°; C10-N11-O12-H25 178°, 0.023
- 4: C1-S2-C5-C6 178°; O8-C9-C10-N11 -164°; C10-N11-O12-H25 178°, 0.025
- 5: C1-S2-C5-C6 57°; O8-C9-C10-N11 -158°; C10-N11-O12-H25 178°, 0.037

CS(=O)(=O)[C@H]1CCO[C@@H]1/N=N/c1nnns1:

- 1: C1-S2-C5-C6 178°; O8-C9-N10-N11 144°; N10-N11-C12-N13 -174°, 0.000
- 2: C1-S2-C5-C6 176°; O8-C9-N10-N11 -12°; N10-N11-C12-N13 174°, 0.012
- 3: C1-S2-C5-C6 81°; O8-C9-N10-N11 -19°; N10-N11-C12-N13 171°, 0.021
- 4: C1-S2-C5-C6 65°; O8-C9-N10-N11 123°; N10-N11-C12-N13 180°, 0.034
- 5: C1-S2-C5-C6 -59°; O8-C9-N10-N11 124°; N10-N11-C12-N13 39°, 0.129

CS(=O)(=O)[C@H]1CCOC[C@H]1SCc1cncc2nc(S)ccc12:

- 1: C1-S2-C5-C6 140°; C9-C10-S11-C12 -105°; C10-S11-C12-C13 57°; S11-C12-C13-C14 -112°; N18-C19-S20-H39 179°; S2 on C5 axial; S11 on C10 equatorial, 0.000
- 2: C1-S2-C5-C6 71°; C9-C10-S11-C12 -141°; C10-S11-C12-C13 64°; S11-C12-C13-C14 -108°; N18-C19-S20-H39 -1°, 0.047
- 3: C1-S2-C5-C6 -91°; C9-C10-S11-C12 -173°; C10-S11-C12-C13 -178°; S11-C12-C13-C14 101°; N18-C19-S20-H39 -1°; S2 on C5 axial; S11 on C10 equatorial, 0.079
- 4: C1-S2-C5-C6 74°; C9-C10-S11-C12 -82°; C10-S11-C12-C13 -66°; S11-C12-C13-C14 -75°; N18-C19-S20-H39 0°; S2 on C5 axial; S11 on C10 equatorial, 0.090
- 5: C1-S2-C5-C6 51°; C9-C10-S11-C12 45°; C10-S11-C12-C13 168°; S11-C12-C13-C14 -103°; N18-C19-S20-H39 0°; S2 on C5 axial; S11 on C10 equatorial, 0.109

CS(=O)(=O)[C@H]1CCOC[C@@H]1SCc1cncc2nc(S)ccc12:

- 1: C1-S2-C5-C6 79°; C9-C10-S11-C12 148°; C10-S11-C12-C13 56°; S11-C12-C13-C14 71°; N18-C19-S20-H39 2°; S2 on C5 axial; S11 on C10 axial, 0.000
- 2: C1-S2-C5-C6 162°; C9-C10-S11-C12 134°; C10-S11-C12-C13 53°; S11-C12-C13-C14 -118°; N18-C19-S20-H39 0°; S2 on C5 axial; S11 on C10 axial, 0.006
- 3: C1-S2-C5-C6 157°; C9-C10-S11-C12 134°; C10-S11-C12-C13 59°; S11-C12-C13-C14 67°; N18-C19-S20-H39 0°; S2 on C5 axial; S11 on C10 axial, 0.105
- 4: C1-S2-C5-C6 66°; C9-C10-S11-C12 155°; C10-S11-C12-C13 175°; S11-C12-C13-C14 104°; N18-C19-S20-H39 0°; S2 on C5 axial; S11 on C10 axial, 0.123
- 5: C1-S2-C5-C6 67°; C9-C10-S11-C12 155°; C10-S11-C12-C13 173°; S11-C12-C13-C14 104°; N18-C19-S20-H39 0°; S2 on C5 axial; S11 on C10 axial, 0.123

CS(=O)(=O)[C@H]1CCS[C@H](/N=C/c2nnsn2)[C@]1(F)C(N)=O:

- 1: C1-S2-C5-C6 126°; S8-C9-N10-C11 120°; N10-C11-C12-N13 -180°; C9-C17-C19-N20 94°; C17-C19-N20-H32 172°; S2 on C5 equatorial; N10 on C9 axial; F18 on C17 axial; C19 on C17 equatorial, 0.000
- 2: C1-S2-C5-C6 -46°; S8-C9-N10-C11 121°; N10-C11-C12-N13 -179°; C9-C17-C19-N20 98°; C17-C19-N20-H32 172°; S2 on C5 equatorial; N10 on C9 axial; F18 on C17 axial; C19 on C17 equatorial, 0.086
- 3: C1-S2-C5-C6 -45°; S8-C9-N10-C11 121°; N10-C11-C12-N13 4°; C9-C17-C19-N20 99°; C17-C19-N20-H32 171°; S2 on C5 equatorial; N10 on C9 axial; F18 on C17 axial; C19 on C17 equatorial, 0.093
- 4: C1-S2-C5-C6 -76°; S8-C9-N10-C11 21°; N10-C11-C12-N13 -5°; C9-C17-C19-N20 -47°; C17-C19-N20-H32 -170°; S2 on C5 equatorial; N10 on C9 axial; F18 on C17 axial; C19 on C17 equatorial; hydrogen bond N20-H···N10 2.03 Å, 0.096